**Calculated vibrations (gas phase, harmonic)**

O=C(CCF)C[C@@H](O)c1ccc(F)cc1, C11H12F2O2:

Vibrational wavenumbers, cm⁻¹: 21, 25, 48, 66, 86, 110, 155, 203, 228, 251, 323, 330, 398, 414, 421, 440, 469, 536, 547, 556, 590, 631, 644, 728, 770, 832, 837, 843, 852, 894, 910, 959, 973, 984, 1032, 1035, 1057, 1098, 1109, 1130, 1155, 1176, 1203, 1228, 1243, 1253, 1264, 1274, 1320, 1331, 1343, 1378, 1398, 1418, 1430, 1444, 1456, 1474, 1523, 1555, 1646, 1662, 1758, 3009, 3030, 3065, 3075, 3077, 3124, 3138, 3171, 3208, 3216, 3222, 3784
Zero-point energy: 559.7 kJ/mol
Entropy at 298.15 K (vibrations below 60 cm^-1 counted as 60): 503.5 J/(mol K)
Rotational constants (GHz): 1.278, 0.249, 0.220

O=C(CCF)C[C@@H](O)c1ccccc1, C11H13FO2:

Vibrational wavenumbers, cm⁻¹: 15, 26, 52, 80, 90, 108, 175, 241, 255, 259, 327, 396, 409, 414, 467, 526, 544, 582, 594, 627, 656, 712, 765, 803, 838, 863, 886, 908, 936, 975, 991, 1007, 1018, 1033, 1050, 1056, 1089, 1102, 1130, 1153, 1172, 1196, 1202, 1229, 1243, 1255, 1274, 1329, 1340, 1359, 1379, 1400, 1418, 1429, 1453, 1473, 1486, 1521, 1535, 1634, 1656, 1759, 3011, 3029, 3062, 3075, 3076, 3120, 3138, 3163, 3182, 3193, 3205, 3216, 3789
Zero-point energy: 581.1 kJ/mol
Entropy at 298.15 K (vibrations below 60 cm^-1 counted as 60): 486.3 J/(mol K)
Rotational constants (GHz): 1.412, 0.320, 0.280

O=C(CCO)C[C@@H](O)C1CC1, C8H14O3:

Vibrational wavenumbers, cm⁻¹: 39, 51, 55, 100, 132, 162, 187, 239, 273, 322, 324, 379, 440, 464, 492, 534, 582, 634, 781, 802, 840, 844, 907, 912, 948, 957, 970, 1030, 1050, 1054, 1079, 1088, 1102, 1132, 1140, 1193, 1200, 1206, 1220, 1237, 1253, 1302, 1309, 1348, 1397, 1403, 1411, 1432, 1447, 1455, 1474, 1476, 1512, 1519, 1754, 3001, 3028, 3034, 3061, 3081, 3108, 3124, 3140, 3148, 3163, 3231, 3244, 3800, 3832
Zero-point energy: 565.7 kJ/mol
Entropy at 298.15 K (vibrations below 60 cm^-1 counted as 60): 457.7 J/(mol K)
Rotational constants (GHz): 3.141, 0.455, 0.429

O=C(CCO)C[C@@H]1CO1, C6H10O3:

Vibrational wavenumbers, cm⁻¹: 42, 53, 81, 161, 167, 247, 302, 360, 407, 462, 530, 578, 625, 780, 800, 864, 890, 945, 956, 975, 1035, 1088, 1102, 1111, 1160, 1168, 1183, 1217, 1247, 1265, 1289, 1315, 1400, 1406, 1434, 1444, 1449, 1469, 1512, 1534, 1757, 3026, 3033, 3062, 3078, 3109, 3115, 3125, 3145, 3212, 3804
Zero-point energy: 415.8 kJ/mol
Entropy at 298.15 K (vibrations below 60 cm^-1 counted as 60): 405.1 J/(mol K)
Rotational constants (GHz): 3.998, 0.817, 0.732

O=C(CCO)CCO, C5H10O3:

Vibrational wavenumbers, cm⁻¹: 57, 97, 138, 174, 203, 225, 266, 340, 420, 473, 571, 633, 647, 774, 856, 906, 918, 997, 1040, 1065, 1092, 1105, 1161, 1176, 1229, 1253, 1274, 1306, 1348, 1393, 1409, 1445, 1446, 1471, 1478, 1514, 1523, 1766, 3030, 3044, 3055, 3059, 3099, 3105, 3120, 3123, 3741, 3869
Zero-point energy: 403.4 kJ/mol
Entropy at 298.15 K (vibrations below 60 cm^-1 counted as 60): 389.2 J/(mol K)
Rotational constants (GHz): 2.451, 1.816, 1.268

O=C(CCc1ccccc1)C[C@@H](O)Br, C11H13BrO2:

Vibrational wavenumbers, cm⁻¹: 15, 20, 42, 62, 87, 113, 145, 225, 256, 298, 307, 338, 367, 410, 473, 498, 528, 558, 580, 629, 685, 707, 713, 760, 782, 829, 860, 881, 910, 930, 988, 990, 1006, 1014, 1019, 1050, 1056, 1094, 1108, 1134, 1170, 1178, 1199, 1232, 1235, 1246, 1294, 1308, 1323, 1336, 1364, 1386, 1417, 1449, 1461, 1488, 1496, 1498, 1534, 1633, 1655, 1750, 3020, 3040, 3056, 3061, 3109, 3127, 3155, 3168, 3168, 3186, 3196, 3208, 3629
Zero-point energy: 575.6 kJ/mol
Entropy at 298.15 K (vibrations below 60 cm^-1 counted as 60): 501.4 J/(mol K)
Rotational constants (GHz): 1.146, 0.195, 0.176